# Electron affinities of radicals, calculated (isolated molecules, 298.15 K, ±2 kJ/mol)

| radical | anion | electron affinity (kJ/mol) |
| --- | --- | --- |
| C=CCC(=N[O])C(F)F | C=CCC(=N[O-])C(F)F | 218.5 |
| COCOC(=O)[CH]CN | COCOC(=O)[CH-]CN | 194.9 |
| COCOC(=O)CC[NH] | COCOC(=O)CC[NH-] | 121.4 |
| [O]B(O)C=[O+][O-] | [O-][O+]=CB([O-])O | 354.5 |
| C=CC1CCC[C](C(=O)N=[N+]=[N-])C1 | C=CC1CCC[C-](C(=O)N=[N+]=[N-])C1 | 203.3 |